**Calculated conformers (isolated molecules, atoms numbered as in the SMILES, hydrogens last, ±0.1 kcal/mol)**

ON[C@]12C[C@H](F)[C@]1(S)CN[C@@H]2Cl:

conformer: shape, ΔE (kcal/mol)
- 1: H13-O1-N2-C3 -101°; O1-N2-C3-C4 -60°; C5-C7-S8-H18 174°, 0.00
- 2: H13-O1-N2-C3 -99°; O1-N2-C3-C4 -60°; C5-C7-S8-H18 -71°, 1.88
- 3: H13-O1-N2-C3 107°; O1-N2-C3-C4 162°; C5-C7-S8-H18 175°, 1.97
- 4: H13-O1-N2-C3 -99°; O1-N2-C3-C4 -60°; C5-C7-S8-H18 30°, 2.64
- 5: H13-O1-N2-C3 125°; O1-N2-C3-C4 -60°; C5-C7-S8-H18 -70°, 3.11

ON[C@]12C[C@H](F)[C@@]1(S)CN[C@@H]2Cl:

- 1: H13-O1-N2-C3 129°; O1-N2-C3-C4 -76°; C5-C7-S8-H18 -40°, 0.00
- 2: H13-O1-N2-C3 62°; O1-N2-C3-C4 48°; C5-C7-S8-H18 -176°, 1.97
- 3: H13-O1-N2-C3 128°; O1-N2-C3-C4 -77°; C5-C7-S8-H18 174°, 2.03
- 4: H13-O1-N2-C3 109°; O1-N2-C3-C4 33°; C5-C7-S8-H18 -14°, 3.23
- 5: H13-O1-N2-C3 -127°; O1-N2-C3-C4 52°; C5-C7-S8-H18 -45°, 5.47

ON[C@]12CC[C@H](O)[C@H]1[C@H](SCC1CCCCC1)OCO2:

- 1: H21-O1-N2-C3 49°; O1-N2-C3-C4 -176°; C5-C6-O7-H28 -66°; C8-C9-S10-C11 174°; C9-S10-C11-C12 -97°; hydrogen bond O1-H···O20 2.15 Å, 0.00
- 2: H21-O1-N2-C3 49°; O1-N2-C3-C4 -176°; C5-C6-O7-H28 -65°; C8-C9-S10-C11 67°; C9-S10-C11-C12 -86°; hydrogen bond O1-H···O20 2.16 Å, 2.56
- 3: H21-O1-N2-C3 -121°; O1-N2-C3-C4 -180°; C5-C6-O7-H28 -58°; C8-C9-S10-C11 160°; C9-S10-C11-C12 66°, 2.69
- 4: H21-O1-N2-C3 -108°; O1-N2-C3-C4 -46°; C5-C6-O7-H28 62°; C8-C9-S10-C11 176°; C9-S10-C11-C12 -173°, 3.14
- 5: H21-O1-N2-C3 -44°; O1-N2-C3-C4 -67°; C5-C6-O7-H28 67°; C8-C9-S10-C11 69°; C9-S10-C11-C12 -176°; N2 on C3 axial; C4 on C3 equatorial; C6 on C8 axial; S10 on C9 axial; C11 on C12 axial; hydrogen bond O1-H···O20 2.20 Å, 3.34

ON[C@]12CC[C@H](O)[C@@H]1[C@H](SCC1CCCCC1)OCO2:

- 1: H21-O1-N2-C3 -111°; O1-N2-C3-C4 -54°; C5-C6-O7-H28 -161°; C8-C9-S10-C11 153°; C9-S10-C11-C12 -78°; N2 on C3 axial; C4 on C3 equatorial; C6 on C8 equatorial; S10 on C9 axial; C11 on C12 equatorial; hydrogen bond N2-H···O7 2.08 Å, 0.00
- 2: H21-O1-N2-C3 -123°; O1-N2-C3-C4 43°; C5-C6-O7-H28 -46°; C8-C9-S10-C11 -172°; C9-S10-C11-C12 -73°; N2 on C3 axial; C4 on C3 equatorial; C6 on C8 equatorial; S10 on C9 axial; C11 on C12 equatorial; hydrogen bond O7-H···O1 1.86 Å, 5.57
- 3: H21-O1-N2-C3 -110°; O1-N2-C3-C4 -54°; C5-C6-O7-H28 -162°; C8-C9-S10-C11 152°; C9-S10-C11-C12 -80°; hydrogen bond N2-H···O7 2.08 Å, 5.83
- 4: H21-O1-N2-C3 -88°; O1-N2-C3-C4 -168°; C5-C6-O7-H28 -57°; C8-C9-S10-C11 84°; C9-S10-C11-C12 99°; N2 on C3 axial; C4 on C3 equatorial; C6 on C8 equatorial; S10 on C9 axial; C11 on C12 equatorial, 6.13
- 5: H21-O1-N2-C3 -101°; O1-N2-C3-C4 -57°; C5-C6-O7-H28 -171°; C8-C9-S10-C11 151°; C9-S10-C11-C12 175°; hydrogen bond N2-H···O7 2.12 Å, 8.10

ON[C@]12CC[C@H](O)[C@@H]1[C@@H](SCC1CCCCC1)OCO2:

- 1: H21-O1-N2-C3 -48°; O1-N2-C3-C4 -69°; C5-C6-O7-H28 -54°; C8-C9-S10-C11 -172°; C9-S10-C11-C12 -178°; hydrogen bond O1-H···O20 2.21 Å; hydrogen bond N2-H···O18 2.28 Å, 0.00
- 2: H21-O1-N2-C3 34°; O1-N2-C3-C4 174°; C5-C6-O7-H28 -57°; C8-C9-S10-C11 -171°; C9-S10-C11-C12 -170°; hydrogen bond O1-H···O18 2.06 Å, 1.81
- 3: H21-O1-N2-C3 35°; O1-N2-C3-C4 175°; C5-C6-O7-H28 -56°; C8-C9-S10-C11 -161°; C9-S10-C11-C12 -65°; hydrogen bond O1-H···O18 2.08 Å, 2.86
- 4: H21-O1-N2-C3 39°; O1-N2-C3-C4 177°; C5-C6-O7-H28 -58°; C8-C9-S10-C11 -75°; C9-S10-C11-C12 117°; hydrogen bond O1-H···O18 2.24 Å, 3.50
- 5: H21-O1-N2-C3 -49°; O1-N2-C3-C4 -69°; C5-C6-O7-H28 -54°; C8-C9-S10-C11 65°; C9-S10-C11-C12 -173°; hydrogen bond O1-H···O20 2.20 Å, 3.75

ON[C@]12CCC[C@H](Cl)[C@H]1C2:

- 1: H11-O1-N2-C3 112°; O1-N2-C3-C4 54°, 0.00
- 2: H11-O1-N2-C3 -121°; O1-N2-C3-C4 -53°, 0.37
- 3: H11-O1-N2-C3 -128°; O1-N2-C3-C4 76°, 1.54
- 4: H11-O1-N2-C3 127°; O1-N2-C3-C4 -77°, 1.63
- 5: H11-O1-N2-C3 -127°; O1-N2-C3-C4 77°, 1.82